## Computed proton affinities (isolated molecules, 298.15 K, ±2 kJ/mol)

### Nc1ccc(CC(=C=O)[N+](=O)[O-])cc1

ion formed	atom	proton affinity (kJ/mol)
[NH3+]c1ccc(CC(=C=O)[N+](=O)[O-])cc1	N	866.6

### OCCc1cc(C=NO)c2c(c1)ncc1nnncc12

ion formed	atom	proton affinity (kJ/mol)
OCCc1cc(C=NO)c2c(c1)ncc1n[nH+]ncc12	N	933.7
OCCc1cc(C=NO)c2c(c1)ncc1nn[nH+]cc12	N	923.0
OCCc1cc(C=NO)c2c(c1)[nH+]cc1nnncc12	N	912.4
OCCc1cc(C=NO)c2c(c1)ncc1[nH+]nncc12	N	903.2
OCCc1cc(C=[NH+]O)c2c(c1)ncc1nnncc12	N	862.1
ON=Cc1cc(CC[OH2+])cc2ncc3nnncc3c12	O	795.4

### c1cnc2c(c1)CCS2

ion formed	atom	proton affinity (kJ/mol)
c1c[nH+]c2c(c1)CCS2	N	948.0
c1cnc2c(c1)CC[SH+]2	S	829.3

### CCc1ccnc(C)n1

ion formed	atom	proton affinity (kJ/mol)
CCc1cc[nH+]c(C)n1	N	932.7
CCc1ccnc(C)[nH+]1	N	931.9

### O=[N+]([O-])c1ccncc1Cl

ion formed	atom	proton affinity (kJ/mol)
O=[N+]([O-])c1cc[nH+]cc1Cl	N	860.1